**Reaction enthalpies from bond strengths (calculated, isolated molecules, 298.15 K, bond dissociation enthalpies in kJ/mol, from a machine-learned potential, ±2 kJ/mol)**

ClCc1ncns1 + BrBr → ClC(Br)c1ncns1 + Br: ΔH -28.6 kJ/mol
  broken: C-H in ClCc1ncns1 357.2, Br-Br in BrBr 192.5
  formed: C-Br in ClC(Br)c1ncns1 213.6, H-Br in Br 364.7

ClCc1nnco1 + O → Oc1nnco1 + CCl: ΔH 26.9 kJ/mol
  broken: C-C in ClCc1nnco1 459.4, O-H in O 496.4
  formed: C-O in Oc1nnco1 514.1, C-H in CCl 414.8